Reaction thermochemistry (computed, gas phase, 298.15 K, ±0.03 eV)

reaction,reaction enthalpy (eV)
CCC(=O)C(=O)[Si](C)(C)C + hydrogen cyanide (C#N) -> CCC(O)(C#N)C(=O)[Si](C)(C)C,-0.629
CCC(=O)C(=O)[Si](C)(C)C + hydrogen cyanide (C#N) -> CCC(=O)C(O)(C#N)[Si](C)(C)C,-0.908
CCC(=O)C(=O)[Si](C)(C)C + methane (C) -> CC(=O)[Si](C)(C)C + propanal (CCC=O),0.286
CCC(=O)C(=O)[Si](C)(C)C + water (O) -> CCC(=O)C(O)(O)[Si](C)(C)C,-0.358
CCC(=O)C(=O)[Si](C)(C)C + methanol (CO) -> CCC(=O)C(O)(OC)[Si](C)(C)C,-0.575
CCC(=O)C(=O)[Si](C)(C)C + methanol (CO) -> CCC(O)(OC)C(=O)[Si](C)(C)C,-0.531
CCC(=O)C(=O)[Si](C)(C)C + hydroxylamine (NO) -> CCC(=O)C(=NO)[Si](C)(C)C + water (O),-0.794
CCC(=O)C(=O)[Si](C)(C)C + chlorine (ClCl) -> C[Si](C)(C)C(=O)C(=O)CCCl + hydrogen chloride (Cl),-1.184
CCC(=O)C(=O)c1ccc(N)cc1 + hydrogen ([H][H]) -> CCC(=O)C(O)c1ccc(N)cc1,-0.747
CCC(=O)C(=O)c1ccc(N)cc1 + methane (C) -> 2-butanone (CCC(C)=O) + Nc1ccc(C=O)cc1,0.100
CCC(=O)C(=O)c1ccc(N)cc1 + methylamine (CN) -> CCC(=NC)C(=O)c1ccc(N)cc1 + water (O),-0.080
CCC(=O)C(=O)c1ccc(N)cc1 + chlorine (ClCl) -> CC(Cl)C(=O)C(=O)c1ccc(N)cc1 + hydrogen chloride (Cl),-1.231
CCC(=O)C(=O)c1ccc(N)cc1 + hydrogen cyanide (C#N) -> CCC(O)(C#N)C(=O)c1ccc(N)cc1,-0.630
CCC(=O)C(=O)c1ccc(N)cc1 + chlorine (ClCl) -> CCC(=O)C(=O)c1ccc(N)c(Cl)c1 + hydrogen chloride (Cl),-1.302
CCC(=O)C(=O)c1ccc(N)cc1 + hydroxylamine (NO) -> CCC(=NO)C(=O)c1ccc(N)cc1 + water (O),-0.536
CCC(=O)C(=O)c1ccc(N)cc1 + hydroxylamine (NO) -> CCC(=O)C(=NO)c1ccc(N)cc1 + water (O),-0.414